Calculated reaction energies (isolated molecules, 298.15 K, ±0.03 eV)

reaction                                                                          reaction enthalpy (eV)  Gibbs energy of reaction (eV)
FCC1NC1C(F)(F)F + ClCl (chlorine) ⇌ FC(Cl)C1NC1C(F)(F)F + Cl (hydrogen chloride)  -1.299                  -1.273
FCC1NC1C(F)(F)F + C (methane) ⇌ CC1NC1CF + FC(F)F (fluoroform)                    0.255                   0.176
FCC1NC1C(F)(F)F + ClCl (chlorine) ⇌ FCC1(Cl)NC1C(F)(F)F + Cl (hydrogen chloride)  -1.139                  -1.112
FCC1NC1C(F)(F)F + C (methane) ⇌ CC1NC1C(F)(F)F + CF (fluoromethane)               0.172                   0.116